Relaxed molecules: calculated positions (Å); atoms in the order of the SMILES, hydrogens last

COC(=O)/C=C\N

Bonds of each atom but hydrogen, with their lengths:
C1: O2 1.428, H8 1.084, H9 1.087, H10 1.087
O2: C1 1.428, C3 1.347
C3: O2 1.347, O4 1.221, C5 1.445
O4: C3 1.221
C5: C3 1.445, C6 1.357, H11 1.076
C6: C5 1.357, N7 1.346, H12 1.082
N7: C6 1.346, H13 0.999, H14 1.007

Double bonds: C3=O4, C5=C6

Angles: C1–O2–C3 115°, O2–C3–O4 122°, O2–C3–C5 112°, O4–C3–C5 126°, C3–C5–C6 121°, C5–C6–N7 126°

14
COC(=O)/C=C\N
C 1.897 1.712 0.810
O 0.495 1.463 0.699
C 0.180 0.285 0.127
O 1.036 -0.494 -0.263
C -1.248 0.078 0.043
C -1.758 -1.059 -0.493
N -1.043 -2.081 -1.000
H 1.983 2.683 1.284
H 2.361 1.722 -0.173
H 2.374 0.947 1.417
H -1.909 0.838 0.421
H -2.832 -1.185 -0.533
H -1.500 -2.894 -1.358
H -0.038 -2.014 -0.980

C/C=C\COP(=O)(OC)OC

Bonds of each atom but hydrogen, with their lengths:
C1: C2 1.496, H12 1.091, H13 1.085, H14 1.092
C2: C1 1.496, C3 1.336, H15 1.085
C3: C2 1.336, C4 1.492, H16 1.083
C4: C3 1.492, O5 1.450, H17 1.086, H18 1.088
O5: C4 1.450, P6 1.570
P6: O5 1.570, O7 1.461, O8 1.567, O10 1.577
O7: P6 1.461
O8: P6 1.567, C9 1.433
C9: O8 1.433, H19 1.089, H20 1.083, H21 1.088
O10: P6 1.577, C11 1.433
C11: O10 1.433, H22 1.087, H23 1.089, H24 1.085

Double bonds: C2=C3, P6=O7

Angles: C1–C2–C3 127°, C2–C3–C4 126°, C3–C4–O5 110°, C4–O5–P6 120°, O5–P6–O7 115°, O5–P6–O8 102°, O5–P6–O10 105°, O7–P6–O8 117°, O7–P6–O10 115°, O8–P6–O10 101°, P6–O8–C9 118°, P6–O10–C11 117°

24
C/C=C\COP(=O)(OC)OC
C 2.835 0.768 0.595
C 1.921 1.952 0.579
C 0.901 2.179 -0.254
C 0.476 1.284 -1.369
O -0.830 0.721 -1.086
P -0.946 -0.723 -0.482
O 0.327 -1.376 -0.185
O -1.878 -1.429 -1.526
C -2.203 -2.808 -1.310
O -1.914 -0.579 0.755
C -1.349 -0.104 1.983
H 2.929 0.393 1.615
H 2.475 -0.049 -0.022
H 3.837 1.055 0.269
H 2.116 2.709 1.332
H 0.313 3.080 -0.127
H 1.183 0.478 -1.540
H 0.342 1.847 -2.290
H -1.297 -3.385 -1.132
H -2.694 -3.153 -2.212
H -2.877 -2.901 -0.461
H -0.544 -0.761 2.301
H -0.968 0.908 1.854
H -2.152 -0.107 2.712

C=C[C@@H]1CC[C@@H](c2ccc(OC)cc2)C1=O

Bonds of each atom but hydrogen, with their lengths:
C1: C2 1.332, H17 1.080, H18 1.082
C2: C1 1.332, C3 1.495, H19 1.083
C3: C2 1.495, C4 1.527, C15 1.531, H20 1.099
C4: C3 1.527, C5 1.532, H21 1.088, H22 1.092
C5: C4 1.532, C6 1.528, H23 1.092, H24 1.087
C6: C5 1.528, C7 1.504, C15 1.534, H25 1.098
C7: C6 1.504, C8 1.393, C14 1.396
C8: C7 1.393, C9 1.392, H26 1.081
C9: C8 1.392, C10 1.392, H27 1.079
C10: C9 1.392, O11 1.361, C13 1.393
O11: C10 1.361, C12 1.413
C12: O11 1.413, H28 1.085, H29 1.092, H30 1.091
C13: C10 1.393, C14 1.386, H31 1.080
C14: C7 1.396, C13 1.386, H32 1.080
C15: C3 1.531, C6 1.534, O16 1.204
O16: C15 1.204

Double bonds: C1=C2, C15=O16
Aromatic bonds: C7:C8, C7:C14, C8:C9, C9:C10, C10:C13, C13:C14

Angles: C1–C2–C3 125°, C2–C3–C4 119°, C2–C3–C15 113°, C4–C3–C15 104°, C3–C4–C5 103°, C4–C5–C6 103°, C5–C6–C7 119°, C5–C6–C15 103°, C7–C6–C15 114°, C6–C7–C8 120°, C6–C7–C14 122°, C8–C7–C14 118°, C7–C8–C9 122°, C8–C9–C10 120°, C9–C10–O11 124°, C9–C10–C13 120°, O11–C10–C13 116°, C10–O11–C12 117°, C10–C13–C14 120°, C7–C14–C13 121°, C3–C15–C6 109°, C3–C15–O16 125°, C6–C15–O16 126°

32
C=C[C@@H]1CC[C@@H](c2ccc(OC)cc2)C1=O
C -0.681 -1.799 -4.909
C -1.250 -1.405 -3.771
C -0.724 -0.327 -2.879
C 0.679 0.217 -3.137
C 1.067 0.838 -1.791
C 0.592 -0.197 -0.772
C 0.443 0.217 0.666
C 0.115 -0.737 1.626
C -0.050 -0.397 2.966
C 0.115 0.927 3.363
O -0.026 1.370 4.642
C -0.374 0.407 5.616
C 0.452 1.893 2.417
C 0.613 1.537 1.087
C -0.692 -0.745 -1.407
O -1.536 -1.403 -0.855
H -1.119 -2.589 -5.501
H 0.229 -1.348 -5.282
H -2.160 -1.881 -3.427
H -1.431 0.514 -2.897
H 0.713 0.928 -3.960
H 1.355 -0.607 -3.374
H 0.520 1.773 -1.657
H 2.129 1.054 -1.707
H 1.285 -1.047 -0.821
H -0.027 -1.765 1.325
H -0.307 -1.167 3.677
H -0.460 0.947 6.553
H -1.330 -0.065 5.381
H 0.396 -0.361 5.707
H 0.583 2.914 2.743
H 0.881 2.306 0.377